# Calculated proton affinities (isolated molecules, 298.15 K, machine-learned potential, ±0.6 kcal/mol)

## COc1ccc(C=C(C)P(C)C)cc1

ion formed: atom, proton affinity (kcal/mol)
COc1ccc(C=C(C)[PH+](C)C)cc1: P, 236.4
C[OH+]c1ccc(C=C(C)P(C)C)cc1: O, 190.0

## CC(=O)c1cccnc1C(C)C

CC(=O)c1ccc[nH+]c1C(C)C: N, 226.7
CC(=[OH+])c1cccnc1C(C)C: O, 204.2

## CC(C)(C)C(=O)C(=O)c1ccc(F)cc1

CC(C)(C)C(=O)C(=[OH+])c1ccc(F)cc1: O, 199.3
CC(C)(C)C(=[OH+])C(=O)c1ccc(F)cc1: O, 193.4

## Nc1cnc(-c2ccccc2)nc1

Nc1cnc(-c2ccccc2)[nH+]c1: N, 224.5
[NH3+]c1cnc(-c2ccccc2)nc1: N, 201.0

## CCOc1ccon1

CCOc1cco[nH+]1: N, 210.1
CC[OH+]c1ccon1: O, 177.3